Computed conformers (gas phase, atoms numbered as in the SMILES, hydrogens last, from a machine-learned potential, ±0.1 kcal/mol)

C#CCC(=O)C[C@@H](O)C#N

| conformer | shape | energy above the lowest (kcal/mol) |
| --- | --- | --- |
| 1 | C2-C3-C4-O5 144°; C3-C4-C6-C7 -163°; C4-C6-C7-O8 -61°; C6-C7-O8-H17 59°; hydrogen bond O8-H···O5 2.03 Å | 0.00 |
| 2 | C2-C3-C4-O5 149°; C3-C4-C6-C7 -178°; C4-C6-C7-O8 62°; C6-C7-O8-H17 -69°; hydrogen bond O8-H···O5 2.14 Å | 0.58 |
| 3 | C2-C3-C4-O5 11°; C3-C4-C6-C7 -161°; C4-C6-C7-O8 -61°; C6-C7-O8-H17 57°; hydrogen bond O8-H···O5 2.01 Å | 1.43 |
| 4 | C2-C3-C4-O5 140°; C3-C4-C6-C7 -154°; C4-C6-C7-O8 72°; C6-C7-O8-H17 -166° | 1.76 |
| 5 | C2-C3-C4-O5 2°; C3-C4-C6-C7 178°; C4-C6-C7-O8 64°; C6-C7-O8-H17 -69°; hydrogen bond O8-H···O5 2.15 Å | 1.76 |

C#CCC(=O)C[C@@H](O)C1CC1

| conformer | shape | energy above the lowest (kcal/mol) |
| --- | --- | --- |
| 1 | C2-C3-C4-O5 143°; C3-C4-C6-C7 -177°; C4-C6-C7-O8 60°; C6-C7-O8-H18 -65°; C6-C7-C9-C10 155°; hydrogen bond O8-H···O5 2.13 Å | 0.00 |
| 2 | C2-C3-C4-O5 124°; C3-C4-C6-C7 -103°; C4-C6-C7-O8 60°; C6-C7-O8-H18 173°; C6-C7-C9-C10 90° | 0.68 |
| 3 | C2-C3-C4-O5 147°; C3-C4-C6-C7 -165°; C4-C6-C7-O8 -61°; C6-C7-O8-H18 61°; C6-C7-C9-C10 85°; hydrogen bond O8-H···O5 2.09 Å | 0.80 |
| 4 | C2-C3-C4-O5 -5°; C3-C4-C6-C7 170°; C4-C6-C7-O8 62°; C6-C7-O8-H18 -63°; C6-C7-C9-C10 -154°; hydrogen bond O8-H···O5 2.07 Å | 0.93 |

C#CCC(=O)C[C@@H](O)CC

| conformer | shape | energy above the lowest (kcal/mol) |
| --- | --- | --- |
| 1 | C2-C3-C4-O5 123°; C3-C4-C6-C7 173°; C4-C6-C7-O8 61°; C6-C7-O8-H17 -63°; C6-C7-C9-C10 177°; hydrogen bond O8-H···O5 2.09 Å | 0.00 |
| 2 | C2-C3-C4-O5 121°; C3-C4-C6-C7 169°; C4-C6-C7-O8 63°; C6-C7-O8-H17 -62°; C6-C7-C9-C10 -62°; hydrogen bond O8-H···O5 2.09 Å | 0.73 |
| 3 | C2-C3-C4-O5 2°; C3-C4-C6-C7 176°; C4-C6-C7-O8 61°; C6-C7-O8-H17 -65°; C6-C7-C9-C10 177°; hydrogen bond O8-H···O5 2.12 Å | 0.98 |
| 4 | C2-C3-C4-O5 144°; C3-C4-C6-C7 -160°; C4-C6-C7-O8 -61°; C6-C7-O8-H17 58°; C6-C7-C9-C10 173°; hydrogen bond O8-H···O5 2.06 Å | 1.22 |
| 5 | C2-C3-C4-O5 143°; C3-C4-C6-C7 -161°; C4-C6-C7-O8 -63°; C6-C7-O8-H17 60°; C6-C7-C9-C10 59°; hydrogen bond O8-H···O5 2.10 Å | 1.57 |

C#CCC(=O)C[C@@H](O)COC

| conformer | shape | energy above the lowest (kcal/mol) |
| --- | --- | --- |
| 1 | C2-C3-C4-O5 -130°; C3-C4-C6-C7 45°; C4-C6-C7-O8 53°; C6-C7-O8-H18 168°; C6-C7-C9-O10 -177°; hydrogen bond O8-H···O10 2.25 Å | 0.00 |
| 2 | C2-C3-C4-O5 126°; C3-C4-C6-C7 -129°; C4-C6-C7-O8 -57°; C6-C7-O8-H18 32°; C6-C7-C9-O10 -48°; hydrogen bond O8-H···O5 1.92 Å | 0.09 |
| 3 | C2-C3-C4-O5 129°; C3-C4-C6-C7 -129°; C4-C6-C7-O8 -55°; C6-C7-O8-H18 37°; C6-C7-C9-O10 -50°; hydrogen bond O8-H···O5 1.93 Å | 0.17 |
| 4 | C2-C3-C4-O5 -136°; C3-C4-C6-C7 49°; C4-C6-C7-O8 49°; C6-C7-O8-H18 74°; C6-C7-C9-O10 -65° | 0.26 |
| 5 | C2-C3-C4-O5 126°; C3-C4-C6-C7 179°; C4-C6-C7-O8 167°; C6-C7-O8-H18 169°; C6-C7-C9-O10 -176°; hydrogen bond O8-H···O10 2.23 Å | 0.47 |

C#CCC(=O)C[C@@H](O)Cc1ccccc1

| conformer | shape | energy above the lowest (kcal/mol) |
| --- | --- | --- |
| 1 | C2-C3-C4-O5 143°; C3-C4-C6-C7 -177°; C4-C6-C7-O8 60°; C6-C7-O8-H22 -65°; C6-C7-C9-C10 63°; hydrogen bond O8-H···O5 2.14 Å | 0.00 |
| 2 | C2-C3-C4-O5 138°; C3-C4-C6-C7 -157°; C4-C6-C7-O8 -66°; C6-C7-O8-H22 59°; C6-C7-C9-C10 51°; hydrogen bond O8-H···O5 2.13 Å | 0.39 |
| 3 | C2-C3-C4-O5 121°; C3-C4-C6-C7 171°; C4-C6-C7-O8 61°; C6-C7-O8-H22 -60°; C6-C7-C9-C10 -54°; hydrogen bond O8-H···O5 2.06 Å | 0.49 |
| 4 | C2-C3-C4-O5 146°; C3-C4-C6-C7 -177°; C4-C6-C7-O8 60°; C6-C7-O8-H22 -68°; C6-C7-C9-C10 172°; hydrogen bond O8-H···O5 2.15 Å | 0.94 |
| 5 | C2-C3-C4-O5 -5°; C3-C4-C6-C7 169°; C4-C6-C7-O8 63°; C6-C7-O8-H22 -61°; C6-C7-C9-C10 -52°; hydrogen bond O8-H···O5 2.08 Å | 1.45 |